Vibrations, calculated (isolated molecules, harmonic):

**O=S(=O)([C@H]1CC[C@H]2C[C@H]3NCCC[C@@H]3[C@H]2C1)[C@H]1CCCS1, C16H27NO2S2**

Vibrational wavenumbers, cm⁻¹: 6, 24, 36, 56, 70, 98, 112, 132, 178, 203, 214, 226, 240, 249, 269, 305, 324, 326, 339, 366, 396, 428, 465, 478, 483, 511, 522, 550, 563, 570, 584, 616, 625, 688, 704, 747, 774, 789, 822, 857, 864, 871, 875, 889, 891, 895, 907, 921, 943, 976, 982, 985, 994, 1027, 1040, 1054, 1066, 1070, 1086, 1101, 1119, 1128, 1131, 1137, 1142, 1145, 1156, 1162, 1170, 1187, 1190, 1201, 1204, 1232, 1236, 1238, 1260, 1272, 1276, 1294, 1299, 1302, 1316, 1325, 1329, 1335, 1344, 1348, 1354, 1356, 1361, 1367, 1369, 1376, 1379, 1381, 1388, 1397, 1404, 1412, 1479, 1480, 1488, 1488, 1491, 1495, 1500, 1501, 1502, 1504, 1516, 2961, 2982, 3009, 3013, 3017, 3018, 3026, 3030, 3031, 3041, 3049, 3058, 3063, 3074, 3075, 3075, 3077, 3085, 3092, 3093, 3103, 3106, 3106, 3115, 3134, 3142, 3485
Zero-point energy: 1112.0 kJ/mol
Entropy at 298.15 K (vibrations below 60 cm^-1 counted as 60): 598.3 J/(mol K)
Rotational constants (GHz): 0.541, 0.137, 0.119

**O=S(=O)([C@H]1CC[C@H]2C[C@H]3NCCC[C@@H]3[C@@H]2C1)[C@@H]1CCCS1, C16H27NO2S2**

Vibrational wavenumbers, cm⁻¹: 22, 30, 62, 64, 88, 96, 116, 132, 175, 192, 200, 228, 232, 233, 286, 293, 315, 329, 344, 361, 379, 426, 450, 466, 487, 497, 506, 514, 533, 563, 587, 631, 682, 697, 714, 769, 781, 785, 826, 843, 859, 869, 876, 888, 894, 906, 912, 916, 938, 957, 983, 987, 994, 1025, 1044, 1057, 1064, 1068, 1092, 1100, 1112, 1120, 1129, 1133, 1139, 1161, 1162, 1169, 1173, 1183, 1198, 1206, 1207, 1242, 1248, 1258, 1263, 1274, 1277, 1285, 1301, 1306, 1309, 1321, 1330, 1339, 1344, 1347, 1354, 1360, 1367, 1374, 1377, 1378, 1382, 1385, 1397, 1400, 1409, 1418, 1479, 1488, 1489, 1491, 1493, 1494, 1496, 1500, 1504, 1507, 1512, 2975, 2987, 2990, 3018, 3020, 3021, 3027, 3028, 3036, 3052, 3055, 3057, 3067, 3070, 3073, 3076, 3076, 3081, 3092, 3104, 3105, 3108, 3110, 3114, 3127, 3142, 3480
Zero-point energy: 1112.8 kJ/mol
Entropy at 298.15 K (vibrations below 60 cm^-1 counted as 60): 597.8 J/(mol K)
Rotational constants (GHz): 0.643, 0.123, 0.116

**O=S(=O)([C@H]1CC[C@H]2C[C@@H]3NCCC[C@H]3[C@H]2C1)[C@@H]1CCCS1, C16H27NO2S2**

Vibrational wavenumbers, cm⁻¹: 19, 28, 38, 59, 73, 88, 119, 154, 174, 196, 208, 231, 243, 273, 280, 306, 323, 326, 344, 351, 404, 412, 455, 460, 488, 498, 507, 513, 541, 580, 607, 660, 680, 696, 703, 774, 784, 794, 825, 851, 869, 871, 874, 889, 892, 904, 913, 920, 939, 949, 970, 984, 986, 1017, 1029, 1039, 1061, 1065, 1079, 1089, 1113, 1119, 1123, 1130, 1144, 1160, 1162, 1165, 1172, 1186, 1187, 1207, 1210, 1224, 1241, 1251, 1262, 1273, 1293, 1296, 1297, 1299, 1310, 1323, 1324, 1337, 1344, 1352, 1358, 1361, 1368, 1373, 1375, 1379, 1381, 1391, 1396, 1404, 1410, 1414, 1479, 1484, 1489, 1490, 1490, 1494, 1497, 1500, 1503, 1505, 1511, 2968, 3016, 3017, 3019, 3022, 3027, 3028, 3036, 3039, 3049, 3053, 3054, 3062, 3065, 3069, 3070, 3070, 3076, 3087, 3091, 3094, 3104, 3105, 3107, 3132, 3137, 3476
Zero-point energy: 1112.7 kJ/mol
Entropy at 298.15 K (vibrations below 60 cm^-1 counted as 60): 596.4 J/(mol K)
Rotational constants (GHz): 0.695, 0.127, 0.119

**O=S(=O)([C@H]1CC[C@H]2C[C@@H]3NCCC[C@@H]3[C@H]2C1)[C@H]1CCCS1, C16H27NO2S2**

Vibrational wavenumbers, cm⁻¹: 19, 30, 46, 64, 80, 96, 124, 128, 175, 181, 211, 221, 234, 246, 267, 297, 325, 346, 354, 361, 392, 430, 458, 483, 489, 498, 517, 538, 578, 599, 608, 649, 700, 710, 716, 741, 779, 781, 805, 849, 865, 873, 876, 886, 908, 909, 917, 920, 952, 966, 974, 987, 995, 1010, 1039, 1043, 1052, 1068, 1069, 1091, 1098, 1125, 1130, 1132, 1135, 1147, 1158, 1162, 1170, 1176, 1189, 1202, 1205, 1221, 1240, 1265, 1267, 1274, 1279, 1290, 1300, 1308, 1316, 1324, 1325, 1329, 1342, 1344, 1354, 1356, 1361, 1369, 1373, 1378, 1381, 1383, 1389, 1396, 1404, 1418, 1476, 1483, 1488, 1490, 1490, 1495, 1497, 1497, 1506, 1510, 1518, 2930, 2948, 3006, 3025, 3028, 3035, 3036, 3041, 3043, 3046, 3048, 3058, 3062, 3064, 3069, 3070, 3076, 3083, 3087, 3092, 3092, 3100, 3103, 3105, 3124, 3138, 3522
Zero-point energy: 1112.6 kJ/mol
Entropy at 298.15 K (vibrations below 60 cm^-1 counted as 60): 596.2 J/(mol K)
Rotational constants (GHz): 0.672, 0.121, 0.116

**O=S(=O)([C@H]1CC[C@H]2CC[C@H]21)[C@H]1CC[C@@]23CC[C@H]2CCS[C@H]13, C17H26O2S2**

Vibrational wavenumbers, cm⁻¹: 28, 38, 54, 61, 69, 110, 131, 162, 174, 186, 202, 233, 242, 252, 257, 283, 288, 341, 362, 382, 411, 423, 462, 480, 525, 546, 574, 586, 602, 614, 627, 702, 722, 734, 740, 753, 780, 792, 833, 843, 860, 871, 877, 886, 896, 920, 928, 942, 949, 960, 965, 969, 977, 982, 996, 1009, 1027, 1035, 1048, 1075, 1088, 1112, 1116, 1131, 1134, 1158, 1162, 1166, 1185, 1201, 1202, 1209, 1224, 1226, 1228, 1234, 1250, 1252, 1259, 1260, 1271, 1272, 1280, 1283, 1291, 1294, 1312, 1315, 1324, 1328, 1334, 1342, 1347, 1350, 1354, 1360, 1368, 1404, 1469, 1483, 1485, 1489, 1493, 1501, 1504, 1506, 1515, 1515, 1526, 2988, 2998, 3042, 3047, 3053, 3060, 3060, 3062, 3066, 3070, 3072, 3072, 3081, 3087, 3090, 3093, 3096, 3100, 3109, 3119, 3121, 3125, 3128, 3134, 3136, 3141
Zero-point energy: 1076.9 kJ/mol
Entropy at 298.15 K (vibrations below 60 cm^-1 counted as 60): 589.8 J/(mol K)
Rotational constants (GHz): 0.506, 0.185, 0.173

**O=S(=O)([C@H]1CC[C@H]2CCC[C@@H]2NCS1)[C@H]1Sc2cnnnc21, C13H18N4O2S3**

Vibrational wavenumbers, cm⁻¹: 23, 28, 51, 67, 77, 99, 116, 150, 160, 194, 202, 209, 235, 239, 259, 272, 289, 312, 324, 349, 354, 397, 415, 462, 477, 479, 493, 500, 538, 549, 598, 617, 635, 646, 691, 712, 714, 742, 757, 777, 802, 829, 851, 865, 868, 898, 916, 921, 931, 931, 948, 976, 1010, 1038, 1047, 1050, 1082, 1092, 1094, 1123, 1130, 1135, 1166, 1168, 1175, 1189, 1190, 1213, 1223, 1246, 1252, 1266, 1281, 1284, 1295, 1308, 1317, 1329, 1342, 1344, 1351, 1363, 1377, 1394, 1400, 1404, 1424, 1466, 1485, 1492, 1499, 1506, 1514, 1518, 1584, 1606, 3014, 3018, 3030, 3038, 3044, 3053, 3057, 3062, 3082, 3088, 3096, 3104, 3108, 3112, 3146, 3146, 3219, 3528
Zero-point energy: 829.4 kJ/mol
Entropy at 298.15 K (vibrations below 60 cm^-1 counted as 60): 605.6 J/(mol K)
Rotational constants (GHz): 0.556, 0.122, 0.113